# Bonds broken and formed, computed (gas phase, 298.15 K, bond dissociation enthalpies in kJ/mol, from a machine-learned potential, ±2 kJ/mol)

CC(=O)CCCCCCO + C (methane) → CC(=O)CCCCCC(C)O + [H][H] (hydrogen): ΔH 39.0 kJ/mol
  broken: C-H in CC(=O)CCCCCCO 388.9, C-H in C (methane) 438.0
  formed: C-C in CC(=O)CCCCCC(C)O 352.5, H-H in [H][H] (hydrogen) 435.4

NC(=O)c1ccnc(F)c1 + N (ammonia) → NC(=O)c1ccnc(N)c1 + F (hydrogen fluoride): ΔH -37.3 kJ/mol
  broken: C-F in NC(=O)c1ccnc(F)c1 527.5, N-H in N (ammonia) 448.6
  formed: C-N in NC(=O)c1ccnc(N)c1 443.1, F-H in F (hydrogen fluoride) 570.3

CSc1ccc(C2CC2)nc1 + Cl (hydrogen chloride) → Clc1ccc(C2CC2)nc1 + CS (methanethiol): ΔH 34.4 kJ/mol
  broken: C-S in CSc1ccc(C2CC2)nc1 362.6, Cl-H in Cl (hydrogen chloride) 431.1
  formed: C-Cl in Clc1ccc(C2CC2)nc1 399.0, S-H in CS (methanethiol) 360.3

C=CCC=Cc1cccc(C(C)(C)C)c1 + OO (hydrogen peroxide) → CC(C)(C)O (tert-butanol) + C=CCC=Cc1cccc(O)c1: ΔH -247.7 kJ/mol
  broken: C-C in C=CCC=Cc1cccc(C(C)(C)C)c1 410.9, O-O in OO (hydrogen peroxide) 209.5
  formed: C-O in CC(C)(C)O (tert-butanol) 402.1, C-O in C=CCC=Cc1cccc(O)c1 466.0

O=C(O)CC=CC(=O)CS + Br (hydrogen bromide) → O=C(O)CC=CC(=O)CBr + S (hydrogen sulfide): ΔH 7.2 kJ/mol
  broken: C-S in O=C(O)CC=CC(=O)CS 284.2, Br-H in Br (hydrogen bromide) 364.7
  formed: C-Br in O=C(O)CC=CC(=O)CBr 261.2, S-H in S (hydrogen sulfide) 380.5